**Calculated bond strengths (gas phase, 298.15 K, some bonds left out, ±1.9 kJ/mol)**

CCCC(C)(C)S

bond	radicals formed	bond dissociation enthalpy (kJ/mol)
C-H	[CH2]CCC(C)(C)S + hydrogen atom, [H]	424
C-H	[CH2]C(C)(S)CCC + hydrogen atom, [H]	421
C-H	C[CH]CC(C)(C)S + hydrogen atom, [H]	412
C-H	CC[CH]C(C)(C)S + hydrogen atom, [H]	408
C-C	methyl radical, [CH3] + [CH2]CC(C)(C)S	372
S-H	CCCC(C)(C)[S] + hydrogen atom, [H]	366
C-C	ethyl radical, [CH2]C + [CH2]C(C)(C)S	364
C-C	CCC[C](C)S + methyl radical, [CH3]	347
C-C	[CH2]CC + C[C](C)S	344
C-S	CCC[C](C)C + sulfanyl radical, [SH]	305

CCCC(C)(C)[N+](=O)[O-]

bond	radicals formed	bond dissociation enthalpy (kJ/mol)
C-H	[CH2]C(C)(CCC)[N+](=O)[O-] + hydrogen atom, [H]	431
C-H	[CH2]CCC(C)(C)[N+](=O)[O-] + hydrogen atom, [H]	426
C-H	CC[CH]C(C)(C)[N+](=O)[O-] + hydrogen atom, [H]	418
C-H	C[CH]CC(C)(C)[N+](=O)[O-] + hydrogen atom, [H]	412
C-C	ethyl radical, [CH2]C + [CH2]C(C)(C)[N+](=O)[O-]	377
C-C	methyl radical, [CH3] + [CH2]CC(C)(C)[N+](=O)[O-]	375
C-C	CCC[C](C)[N+](=O)[O-] + methyl radical, [CH3]	353
C-C	[CH2]CC + C[C](C)[N+](=O)[O-]	350
C-N	CCC[C](C)C + O=[N+][O-]	262

CN(C)C(C)(C)C

bond	radicals formed	bond dissociation enthalpy (kJ/mol)
C-H	[CH2]C(C)(C)N(C)C + hydrogen atom, [H]	424
C-H	[CH2]N(C)C(C)(C)C + hydrogen atom, [H]	381
C-C	C[C](C)N(C)C + methyl radical, [CH3]	336
C-N	methyl radical, [CH3] + C[N]C(C)(C)C	318
C-N	C[N]C + tert-butyl radical, C[C](C)C	310

CN(C)C(C)(C)CBr

bond	radicals formed	bond dissociation enthalpy (kJ/mol)
C-H	[CH2]C(C)(CBr)N(C)C + hydrogen atom, [H]	426
C-H	CN(C)C(C)(C)[CH]Br + hydrogen atom, [H]	410
C-H	[CH2]N(C)C(C)(C)CBr + hydrogen atom, [H]	380
C-C	C[C](C)N(C)C + [CH2]Br	334
C-N	methyl radical, [CH3] + C[N]C(C)(C)CBr	315
C-Br	[CH2]C(C)(C)N(C)C + bromine atom, [Br]	295
C-N	C[N]C + C[C](C)CBr	289